**Reaction enthalpies from bond strengths, calculated (gas phase, 298.15 K, bond dissociation enthalpies in kJ/mol, ±3 kJ/mol)**

COc1ccc(C=CC=CP(C)C)cc1 + O → CP(C)C=CO + C=Cc1ccc(OC)cc1
Broken: C-C in COc1ccc(C=CC=CP(C)C)cc1 487.2, O-H in O 496.4
Formed: C-O in CP(C)C=CO 466.3, C-H in C=Cc1ccc(OC)cc1 464.2
ΔH = 983.6 - 930.5 = 53.1 kJ/mol